# Bond lengths and angles of CC(=O)CC[C@@H](O)[C@@H](O)C(F)F (computed, gas phase, atoms numbered as in the SMILES, hydrogens last)

| bond | length (Å) |
| --- | --- |
| C1-C2 | 1.504 |
| C2=O3 | 1.215 |
| C2-C4 | 1.513 |
| C4-C5 | 1.525 |
| C5-C6 | 1.524 |
| C6-O7 | 1.417 |
| C6-C8 | 1.521 |
| C8-O9 | 1.409 |
| C8-C10 | 1.515 |
| C10-F11 | 1.353 |
| C10-F12 | 1.370 |

| angle | value (degrees) |
| --- | --- |
| C1-C2-O3 | 121.3 |
| C1-C2-C4 | 116.5 |
| O3-C2-C4 | 122.3 |
| C2-C4-C5 | 114.5 |
| C4-C5-C6 | 115.2 |
| C5-C6-O7 | 113.4 |
| C5-C6-C8 | 112.4 |
| O7-C6-C8 | 105.5 |
| C6-C8-O9 | 108.4 |
| C6-C8-C10 | 110.6 |
| O9-C8-C10 | 111.0 |
| C8-C10-F11 | 111.1 |
| C8-C10-F12 | 108.0 |
| F11-C10-F12 | 106.5 |